Heats of reaction (computed, isolated molecules, 298.15 K, from a machine-learned potential, ±0.7 kcal/mol)

reaction                                                                                                                 type                                                   reaction enthalpy (kcal/mol)  ΔG (kcal/mol)
NC(=O)C=CB(O)O + water (O) ⇌ NC(=O)CC(O)B(O)O                                                                            addition of water to the C=C bond                      -6.4                          4.9
NC(=O)C=CB(O)O + hydrogen bromide (Br) ⇌ NC(=O)C(Br)CB(O)O                                                               addition of hydrogen bromide to the C=C bond           -11.9                         -1.5
NC(=O)C=CB(O)O + methane (C) ⇌ C=CB(O)O + acetamide (CC(N)=O)                                                            exchange of groups with methane                        10.0                          5.9
NC(=O)C=CB(O)O + methane (C) ⇌ CC=CB(O)O + formamide (NC=O)                                                              exchange of groups with methane                        12.2                          8.9
NC(=O)C=CB(O)O + hydrogen ([H][H]) ⇌ NC(=O)CCB(O)O                                                                       hydrogenation of the C=C bond                          -27.3                         -18.7
NC(=O)C=CB(O)O + hydrogen chloride (Cl) ⇌ NC(=O)CC(Cl)B(O)O                                                              addition of hydrogen chloride to the C=C bond          -11.3                         -0.5
NC(=O)C=CB(O)O + water (O) ⇌ ammonia (N) + O=C(O)C=CB(O)O                                                                hydrolysis of the C(=O)-N bond                         2.5                           2.8
NC(=O)C=CB(O)O + water (O) ⇌ NC(=O)C(O)CB(O)O                                                                            addition of water to the C=C bond                      -9.5                          1.4
N#Cc1ccc(CC(=O)C=[N+]=[N-])cc1 + hydroxylamine (NO) ⇌ N#Cc1ccc(CC(C=[N+]=[N-])=NO)cc1 + water (O)                        oxime formation                                        -9.9                          -8.3
N#Cc1ccc(CC(=O)C=[N+]=[N-])cc1 + methane (C) ⇌ CCc1ccc(C#N)cc1 + [N-]=[N+]=CC=O                                          exchange of groups with methane                        8.4                           5.6
N#Cc1ccc(CC(=O)C=[N+]=[N-])cc1 + methylamine (CN) ⇌ CN=C(C=[N+]=[N-])Cc1ccc(C#N)cc1 + water (O)                          imine formation with methylamine                       -0.5                          0.8
N#Cc1ccc(CC(=O)C=[N+]=[N-])cc1 + nitric acid (O[N+](=O)[O-]) ⇌ N#Cc1ccc(CC(=O)C=[N+]=[N-])cc1[N+](=O)[O-] + water (O)    nitration of the aromatic ring with nitric acid        -22.7                         -21.2
N#Cc1ccc(CC(=O)C=[N+]=[N-])cc1 + nitric acid (O[N+](=O)[O-]) ⇌ N#Cc1ccc(CC(=O)C=[N+]=[N-])c([N+](=O)[O-])c1 + water (O)  nitration of the aromatic ring with nitric acid        -26.9                         -25.4
N#Cc1ccc(CC(=O)C=[N+]=[N-])cc1 + methanol (CO) ⇌ COC(O)(C=[N+]=[N-])Cc1ccc(C#N)cc1                                       addition of methanol to the carbonyl group             -2.4                          10.2
N#Cc1ccc(CC(=O)C=[N+]=[N-])cc1 + hydrogen cyanide (C#N) ⇌ N#Cc1ccc(CC(O)(C#N)C=[N+]=[N-])cc1                             addition of hydrogen cyanide to the carbonyl group     -1.1                          9.8
N#Cc1ccc(CC(=O)C=[N+]=[N-])cc1 + water (O) ⇌ N#Cc1ccc(CC(=O)CO)cc1 + nitrogen (N#N)                                      exchange of diazo nitrogen for water                   -50.6                         -50.3
CC(C)N1CCOC(C=O)C1 + hydrogen peroxide (OO) ⇌ CC(C)N1CCOC(C(=O)O)C1 + water (O)                                          oxidation of the C(=O)-H group with hydrogen peroxide  -88.2                         -86.3
CC(C)N1CCOC(C=O)C1 + hydrogen cyanide (C#N) ⇌ CC(C)N1CCOC(C(O)C#N)C1                                                     addition of hydrogen cyanide to the carbonyl group     -16.0                         -4.3
CC(C)N1CCOC(C=O)C1 + methanol (CO) ⇌ COC(O)C1CN(C(C)C)CCO1                                                               addition of methanol to the carbonyl group             -12.6                         0.6
CC(C)N1CCOC(C=O)C1 + methylamine (CN) ⇌ CN=CC1CN(C(C)C)CCO1 + water (O)                                                  imine formation with methylamine                       -5.7                          -4.2
CC(C)N1CCOC(C=O)C1 + methane (C) ⇌ formaldehyde (C=O) + CC1CN(C(C)C)CCO1                                                 exchange of groups with methane                        7.7                           6.8
CC(C)N1CCOC(C=O)C1 + water (O) ⇌ CC(C)N1CCOC(C(O)O)C1                                                                    hydration of the carbonyl group                        -8.8                          3.1
CC(C)N1CCOC(C=O)C1 + hydrogen ([H][H]) ⇌ CC(C)N1CCOC(CO)C1                                                               hydrogenation of the C=O bond                          -20.2                         -11.0
CC(C)N1CCOC(C=O)C1 + chlorine (ClCl) ⇌ CC(C)N1CC(Cl)OC(C=O)C1 + hydrogen chloride (Cl)                                   chlorination of a saturated carbon                     -31.2                         -30.2
COCC(=O)C=CCNC(C)=O + hydrogen ([H][H]) ⇌ COCC(O)C=CCNC(C)=O                                                             hydrogenation of the C=O bond                          -15.9                         -7.7
COCC(=O)C=CCNC(C)=O + hydrogen chloride (Cl) ⇌ COCC(=O)CC(Cl)CNC(C)=O                                                    addition of hydrogen chloride to the C=C bond          -16.3                         -6.3
COCC(=O)C=CCNC(C)=O + 1,3-butadiene (C=CC=C) ⇌ COCC(=O)C1CC=CCC1CNC(C)=O                                                 Diels-Alder reaction with 1,3-butadiene                -39.1                         -23.5
COCC(=O)C=CCNC(C)=O + methylamine (CN) ⇌ CN=C(C=CCNC(C)=O)COC + water (O)                                                imine formation with methylamine                       -0.8                          -0.2
COCC(=O)C=CCNC(C)=O + water (O) ⇌ acetic acid (CC(=O)O) + COCC(=O)C=CCN                                                  hydrolysis of the C(=O)-N bond                         5.1                           2.6
COCC(=O)C=CCNC(C)=O + bromine (BrBr) ⇌ COCC(=O)C(Br)C(Br)CNC(C)=O                                                        addition of bromine to the C=C bond                    -24.8                         -13.2
COCC(=O)C=CCNC(C)=O + hydrogen cyanide (C#N) ⇌ COCC(O)(C#N)C=CCNC(C)=O                                                   addition of hydrogen cyanide to the carbonyl group     -11.3                         -0.7
COCC(=O)C=CCNC(C)=O + hydroxylamine (NO) ⇌ COCC(C=CCNC(C)=O)=NO + water (O)                                              oxime formation                                        -12.5                         -11.4
CC(=O)OCSCC1CC1 + chlorine (ClCl) ⇌ CC(=O)OCSCC1(Cl)CC1 + hydrogen chloride (Cl)                                         chlorination of a saturated carbon                     -28.8                         -27.6
CC(=O)OCSCC1CC1 + water (O) ⇌ acetic acid (CC(=O)O) + OCSCC1CC1                                                          hydrolysis of the C(=O)-O bond                         1.2                           0.0
CC(=O)OCSCC1CC1 + hydrogen ([H][H]) ⇌ CC(=O)OCSCC(C)C                                                                    opening of the three-membered ring with hydrogen       -37.4                         -29.3
CC(=O)OCSCC1CC1 + hydrogen peroxide (OO) ⇌ CC(=O)OCS(=O)CC1CC1 + water (O)                                               oxidation of the sulfur atom with hydrogen peroxide    -49.1                         -47.5
CC(=O)OCSCC1CC1 + methane (C) ⇌ methylcyclopropane (CC1CC1) + CSCOC(C)=O                                                 exchange of groups with methane                        3.6                           1.3
CC(=O)OCSCC1CC1 + chlorine (ClCl) ⇌ CC(=O)OCSCC1CC1Cl + hydrogen chloride (Cl)                                           chlorination of a saturated carbon                     -27.9                         -26.8
CC(=O)OCSCC1CC1 + hydrogen ([H][H]) ⇌ CCCCSCOC(C)=O                                                                      opening of the three-membered ring with hydrogen       -34.9                         -27.4
CC(=O)OCSCC1CC1 + methane (C) ⇌ ethane (CC) + O=COCSCC1CC1                                                               exchange of groups with methane                        10.1                          10.0
CC(=O)c1ccnc(C(=O)O)n1 + chlorine (ClCl) ⇌ CC(=O)c1cc(Cl)nc(C(=O)O)n1 + hydrogen chloride (Cl)                           chlorination of the aromatic ring                      -29.2                         -28.7
CC(=O)c1ccnc(C(=O)O)n1 + methane (C) ⇌ CC(=O)c1ccnc(C)n1 + formic acid (O=CO)                                            exchange of groups with methane                        2.2                           -0.7
CC(=O)c1ccnc(C(=O)O)n1 + chlorine (ClCl) ⇌ CC(=O)c1nc(C(=O)O)ncc1Cl + hydrogen chloride (Cl)                             chlorination of the aromatic ring                      -22.3                         -21.7
CC(=O)c1ccnc(C(=O)O)n1 + hydrogen cyanide (C#N) ⇌ CC(O)(C#N)c1ccnc(C(=O)O)n1                                             addition of hydrogen cyanide to the carbonyl group     -9.6                          2.2
CC(=O)c1ccnc(C(=O)O)n1 + water (O) ⇌ CC(O)(O)c1ccnc(C(=O)O)n1                                                            hydration of the carbonyl group                        -5.9                          6.1
CC(=O)c1ccnc(C(=O)O)n1 + hydroxylamine (NO) ⇌ CC(=NO)c1ccnc(C(=O)O)n1 + water (O)                                        oxime formation                                        -13.0                         -11.4
CC(=O)c1ccnc(C(=O)O)n1 + chlorine (ClCl) ⇌ O=C(CCl)c1ccnc(C(=O)O)n1 + hydrogen chloride (Cl)                             chlorination of a saturated carbon                     -23.3                         -22.7
CC(=O)c1ccnc(C(=O)O)n1 + nitric acid (O[N+](=O)[O-]) ⇌ CC(=O)c1cc([N+](=O)[O-])nc(C(=O)O)n1 + water (O)                  nitration of the aromatic ring with nitric acid        -23.6                         -22.3
CCc1cc2ccc(N)cc2o1 + nitric acid (O[N+](=O)[O-]) ⇌ CCc1cc2ccc(N)c([N+](=O)[O-])c2o1 + water (O)                          nitration of the aromatic ring with nitric acid        -28.3                         -26.6
CCc1cc2ccc(N)cc2o1 + nitric acid (O[N+](=O)[O-]) ⇌ CCc1cc2c([N+](=O)[O-])cc(N)cc2o1 + water (O)                          nitration of the aromatic ring with nitric acid        -31.5                         -30.1
CCc1cc2ccc(N)cc2o1 + methane (C) ⇌ ethane (CC) + Cc1cc2ccc(N)cc2o1                                                       exchange of groups with methane                        2.5                           1.6
CCc1cc2ccc(N)cc2o1 + chlorine (ClCl) ⇌ CC(Cl)c1cc2ccc(N)cc2o1 + hydrogen chloride (Cl)                                   chlorination of a saturated carbon                     -28.8                         -28.2
CCc1cc2ccc(N)cc2o1 + chlorine (ClCl) ⇌ Nc1ccc2cc(CCCl)oc2c1 + hydrogen chloride (Cl)                                     chlorination of a saturated carbon                     -28.2                         -27.8
CCc1cc2ccc(N)cc2o1 + chlorine (ClCl) ⇌ CCc1oc2cc(N)ccc2c1Cl + hydrogen chloride (Cl)                                     chlorination of the aromatic ring                      -27.5                         -27.3
CCc1cc2ccc(N)cc2o1 + chlorine (ClCl) ⇌ CCc1cc2c(Cl)cc(N)cc2o1 + hydrogen chloride (Cl)                                   chlorination of the aromatic ring                      -29.9                         -29.5
FC(F)(F)C1COCO1 + chlorine (ClCl) ⇌ FC(F)(F)C1COC(Cl)O1 + hydrogen chloride (Cl)                                         chlorination of a saturated carbon                     -34.7                         -34.1
FC(F)(F)C1COCO1 + chlorine (ClCl) ⇌ FC(F)(F)C1OCOC1Cl + hydrogen chloride (Cl)                                           chlorination of a saturated carbon                     -31.0                         -30.5
FC(F)(F)C1COCO1 + methane (C) ⇌ CC1COCO1 + fluoroform (FC(F)F)                                                           exchange of groups with methane                        5.0                           2.9
C=COCOc1ccccc1 + chlorine (ClCl) ⇌ C=COCOc1cccc(Cl)c1 + hydrogen chloride (Cl)                                           chlorination of the aromatic ring                      -29.4                         -28.7
C=COCOc1ccccc1 + hydrogen chloride (Cl) ⇌ ClCCOCOc1ccccc1                                                                addition of hydrogen chloride to the C=C bond          -12.0                         -1.6
C=COCOc1ccccc1 + chlorine (ClCl) ⇌ C=COC(Cl)Oc1ccccc1 + hydrogen chloride (Cl)                                           chlorination of a saturated carbon                     -29.5                         -29.4
C=COCOc1ccccc1 + hydrogen bromide (Br) ⇌ BrCCOCOc1ccccc1                                                                 addition of hydrogen bromide to the C=C bond           -14.3                         -3.8
C=COCOc1ccccc1 + nitric acid (O[N+](=O)[O-]) ⇌ C=COCOc1ccccc1[N+](=O)[O-] + water (O)                                    nitration of the aromatic ring with nitric acid        -25.0                         -23.5
C=COCOc1ccccc1 + chlorine (ClCl) ⇌ C=COCOc1ccc(Cl)cc1 + hydrogen chloride (Cl)                                           chlorination of the aromatic ring                      -29.0                         -28.5
C=COCOc1ccccc1 + 1,3-butadiene (C=CC=C) ⇌ C1=CCC(OCOc2ccccc2)CC1                                                         Diels-Alder reaction with 1,3-butadiene                -39.5                         -24.6
C=COCOc1ccccc1 + hydrogen chloride (Cl) ⇌ CC(Cl)OCOc1ccccc1                                                              addition of hydrogen chloride to the C=C bond          -18.9                         -8.2
FC(F)(F)c1ccc(Cl)cc1 + chlorine (ClCl) ⇌ FC(F)(F)c1ccc(Cl)cc1Cl + hydrogen chloride (Cl)                                 chlorination of the aromatic ring                      -25.5                         -24.7
FC(F)(F)c1ccc(Cl)cc1 + methane (C) ⇌ Cc1ccc(Cl)cc1 + fluoroform (FC(F)F)                                                 exchange of groups with methane                        4.8                           2.4
FC(F)(F)c1ccc(Cl)cc1 + chlorine (ClCl) ⇌ FC(F)(F)c1ccc(Cl)c(Cl)c1 + hydrogen chloride (Cl)                               chlorination of the aromatic ring                      -26.4                         -25.7
FC(F)(F)c1ccc(Cl)cc1 + nitric acid (O[N+](=O)[O-]) ⇌ O=[N+]([O-])c1cc(Cl)ccc1C(F)(F)F + water (O)                        nitration of the aromatic ring with nitric acid        -20.5                         -18.9
FC(F)(F)c1ccc(Cl)cc1 + nitric acid (O[N+](=O)[O-]) ⇌ O=[N+]([O-])c1cc(C(F)(F)F)ccc1Cl + water (O)                        nitration of the aromatic ring with nitric acid        -21.4                         -19.9
COCC(=O)N(C)C + chlorine (ClCl) ⇌ COC(Cl)C(=O)N(C)C + hydrogen chloride (Cl)                                             chlorination of a saturated carbon                     -31.7                         -31.0
COCC(=O)N(C)C + methane (C) ⇌ CC(=O)N(C)C + dimethyl ether (COC)                                                         exchange of groups with methane                        3.0                           1.3
COCC(=O)N(C)C + chlorine (ClCl) ⇌ COCC(=O)N(C)CCl + hydrogen chloride (Cl)                                               chlorination of a saturated carbon                     -31.4                         -30.3
COCC(=O)N(C)C + methane (C) ⇌ CCOC + N,N-dimethylformamide (CN(C)C=O)                                                    exchange of groups with methane                        3.2                           1.5
COCC(=O)N(C)C + water (O) ⇌ dimethylamine (CNC) + COCC(=O)O                                                              hydrolysis of the C(=O)-N bond                         6.8                           6.0